Conformers of C=C[C@H](N=C=O)C(F)(F)F (computed, gas phase, atoms numbered as in the SMILES, hydrogens last, machine-learned potential, ±0.004 eV)

| conformer | shape | relative energy (eV) |
| --- | --- | --- |
| 1 | C1-C2-C3-N4 1°; C2-C3-N4-C5 -70°; C2-C3-C7-F8 -175° | 0.000 |
| 2 | C1-C2-C3-N4 -1°; C2-C3-N4-C5 175°; C2-C3-C7-F8 -178° | 0.005 |
| 3 | C1-C2-C3-N4 -121°; C2-C3-N4-C5 -49°; C2-C3-C7-F8 -60° | 0.017 |
| 4 | C1-C2-C3-N4 -130°; C2-C3-N4-C5 170°; C2-C3-C7-F8 57° | 0.033 |
| 5 | C1-C2-C3-N4 119°; C2-C3-N4-C5 -51°; C2-C3-C7-F8 -177° | 0.090 |

14
C=C[C@H](N=C=O)C(F)(F)F conformer 1, 0.000 eV
C -1.5892 -1.2194 -0.3889
C -0.6398 -0.9623 0.5039
C 0.0433 0.3678 0.6706
N -0.4233 1.3864 -0.2225
C -0.3207 1.5514 -1.4161
O -0.3083 1.8410 -2.5450
C 1.5564 0.2150 0.5356
F 2.1841 1.3607 0.7941
F 1.9032 -0.1684 -0.6934
F 2.0093 -0.6997 1.3970
H -2.0391 -2.1990 -0.4395
H -1.9490 -0.4685 -1.0772
H -0.3098 -1.7291 1.1922
H -0.1172 0.7241 1.6891

14
C=C[C@H](N=C=O)C(F)(F)F conformer 2, 0.005 eV
C 1.5588 -1.4579 0.5885
C 0.2580 -1.1935 0.6239
C -0.4105 -0.1615 -0.2373
N 0.5325 0.5176 -1.0816
C 0.3988 1.3356 -1.9620
O 0.4165 2.1174 -2.8254
C -1.1559 0.8542 0.6257
F -1.7829 1.7538 -0.1390
F -0.3478 1.5145 1.4466
F -2.0822 0.2352 1.3633
H 1.9807 -2.2186 1.2275
H 2.2203 -0.9228 -0.0766
H -0.4033 -1.7319 1.2895
H -1.1831 -0.6423 -0.8432

14
C=C[C@H](N=C=O)C(F)(F)F conformer 3, 0.017 eV
C -0.4151 -1.9280 1.0726
C -0.5706 -0.7077 0.5699
C 0.5519 0.0567 -0.0657
N 0.8035 1.3136 0.5948
C 0.0729 2.2173 0.9303
O -0.5099 3.1522 1.3116
C 0.2740 0.3196 -1.5426
F 0.1297 -0.8313 -2.1991
F -0.8462 1.0304 -1.7064
F 1.2684 0.9939 -2.1147
H -1.2391 -2.4512 1.5338
H 0.5398 -2.4342 1.0344
H -1.5279 -0.2018 0.6116
H 1.4684 -0.5295 -0.0305

14
C=C[C@H](N=C=O)C(F)(F)F conformer 4, 0.033 eV
C -0.4620 -1.3634 1.8485
C -0.7820 -0.7540 0.7120
C 0.1244 0.2327 0.0410
N -0.6074 1.4335 -0.2780
C -0.2584 2.5214 -0.6754
O -0.0653 3.6088 -1.0466
C 0.7159 -0.3510 -1.2401
F -0.2265 -0.7402 -2.0960
F 1.4807 -1.4049 -0.9585
F 1.4815 0.5510 -1.8622
H 0.4774 -1.1675 2.3476
H -1.1302 -2.0763 2.3070
H -1.7227 -0.9445 0.2127
H 0.9745 0.4545 0.6880